# Tautomers (calculated, isolated molecules, 298.15 K, machine-learned potential, ±3 kJ/mol)

tautomer A: tautomer B | ΔH (A to B) (kJ/mol) | ΔG (A to B) (kJ/mol) | B at equilibrium (%)
C=C(O)OCC=Cc1cccc(C#N)c1: CC(=O)OCC=Cc1cccc(C#N)c1 | -110 | -112 | >99